Reaction enthalpies from bond strengths (calculated, gas phase, 298.15 K, bond dissociation enthalpies in kJ/mol, ±2 kJ/mol):

tert-butylcyclohexane (CC(C)(C)C1CCCCC1) + chlorine (ClCl) -> CC(C)(C)C1(Cl)CCCCC1 + hydrogen chloride (Cl)
Broken: C-H in tert-butylcyclohexane (CC(C)(C)C1CCCCC1) 407.4, Cl-Cl in chlorine (ClCl) 242.0
Formed: C-Cl in CC(C)(C)C1(Cl)CCCCC1 352.8, H-Cl in hydrogen chloride (Cl) 431.1
ΔH = 649.4 - 783.9 = -134.5 kJ/mol

C#CC=COC(C=C)CC(=O)O + ammonia (N) -> aminoacetylene (C#CN) + C=COC(C=C)CC(=O)O
Broken: C-C in C#CC=COC(C=C)CC(=O)O 583.8, N-H in ammonia (N) 448.6
Formed: C-N in aminoacetylene (C#CN) 505.5, C-H in C=COC(C=C)CC(=O)O 471.6
ΔH = 1032.4 - 977.1 = 55.3 kJ/mol